# Bond lengths and angles, computed (isolated molecules, atoms numbered as in the SMILES, hydrogens last)

## COCSC(=O)Cc1ccc(F)cc1

| bond | length (Å) |
| --- | --- |
| C1-O2 | 1.418 |
| O2-C3 | 1.389 |
| C3-S4 | 1.824 |
| S4-C5 | 1.778 |
| C5=O6 | 1.206 |
| C5-C7 | 1.517 |
| C7-C8 | 1.509 |
| C8:C9 | 1.393 |
| C9:C10 | 1.390 |
| C10:C11 | 1.382 |
| C11-F12 | 1.343 |
| C11:C13 | 1.384 |
| C13:C14 | 1.389 |
| C14:C8 | 1.395 |

| angle | value (degrees) |
| --- | --- |
| C1-O2-C3 | 113.3 |
| O2-C3-S4 | 113.9 |
| C3-S4-C5 | 100.4 |
| S4-C5-O6 | 124.3 |
| S4-C5-C7 | 112.6 |
| O6-C5-C7 | 123.0 |
| C5-C7-C8 | 108.7 |
| C7-C8-C9 | 120.7 |
| C7-C8-C14 | 120.1 |
| C9-C8-C14 | 119.1 |
| C8-C9-C10 | 120.9 |
| C9-C10-C11 | 118.4 |
| C10-C11-F12 | 118.9 |
| C10-C11-C13 | 122.3 |

## COCSC(C)=O

| bond | length (Å) |
| --- | --- |
| C1-O2 | 1.416 |
| O2-C3 | 1.390 |
| C3-S4 | 1.822 |
| S4-C5 | 1.782 |
| C5-C6 | 1.505 |
| C5=O7 | 1.206 |

| angle | value (degrees) |
| --- | --- |
| C1-O2-C3 | 113.2 |
| O2-C3-S4 | 114.2 |
| C3-S4-C5 | 100.6 |
| S4-C5-C6 | 112.8 |
| S4-C5-O7 | 123.7 |
| C6-C5-O7 | 123.5 |